**Bond dissociation enthalpy by substituent, computed (isolated molecules, 298.15 K, ±2 kJ/mol)**

substituent: molecule | product | bond dissociation enthalpy (kJ/mol)
isopropenyl: C=C(C)CC(=S)OCCN | [CH2]C(=C)C + NCCO[C]=S | 319.4
4-(trifluoromethyl)phenyl: NCCOC(=S)Cc1ccc(C(F)(F)F)cc1 | NCCO[C]=S + [CH2]c1ccc(C(F)(F)F)cc1 | 323.7
carboxy: NCCOC(=S)CC(=O)O | NCCO[C]=S + [CH2]C(=O)O | 352.6
phenoxy: NCCOC(=S)COc1ccccc1 | NCCO[C]=S + [CH2]Oc1ccccc1 | 352.9
carbamoyl: NCCOC(=S)CC(N)=O | NCCO[C]=S + [CH2]C(N)=O | 359.5
trifluoromethoxy: NCCOC(=S)COC(F)(F)F | NCCO[C]=S + [CH2]OC(F)(F)F | 359.7
H: CC(=S)OCCN | [CH3] + NCCO[C]=S | 376.5

isopropyl: CC(C)CNC(=O)NCCc1ccccc1 | CC(C)CNC([NH])=O + [CH2]Cc1ccccc1 | 387.9
hydroxymethyl: O=C(NCCO)NCCc1ccccc1 | [NH]C(=O)NCCO + [CH2]Cc1ccccc1 | 392.6
carboxy: O=C(O)CNC(=O)NCCc1ccccc1 | [NH]C(=O)NCC(=O)O + [CH2]Cc1ccccc1 | 394.6
acetamido: CC(=O)NCNC(=O)NCCc1ccccc1 | CC(=O)NCNC([NH])=O + [CH2]Cc1ccccc1 | 395.3
fluoro: O=C(NCF)NCCc1ccccc1 | [NH]C(=O)NCF + [CH2]Cc1ccccc1 | 395.5
trifluoromethyl: O=C(NCCc1ccccc1)NCC(F)(F)F | [NH]C(=O)NCC(F)(F)F + [CH2]Cc1ccccc1 | 396.3
methylsulfonyl: CS(=O)(=O)CNC(=O)NCCc1ccccc1 | CS(=O)(=O)CNC([NH])=O + [CH2]Cc1ccccc1 | 399.0
cyano: N#CCNC(=O)NCCc1ccccc1 | N#CCNC([NH])=O + [CH2]Cc1ccccc1 | 399.7